Computed bonds broken and formed (gas phase, 298.15 K, bond dissociation enthalpies in kcal/mol, machine-learned potential, ±0.5 kcal/mol)

c1nc2c(o1)CNCC2 + CCl → C + ClC1NCCc2ncoc21; broken H-C in c1nc2c(o1)CNCC2 80.4, C-Cl in CCl 83.6; formed H-C in C 104.7, C-Cl in ClC1NCCc2ncoc21 69.5; ΔH 164.0 - 174.2 = -10.2 kcal/mol